Torsional profiles (calculated, gas phase, the rest relaxed at each angle, atoms numbered as in the SMILES, hydrogens last, machine-learned potential, ±0.1 kcal/mol)

NCO[SiH3]:

N1-C2-O3-Si4 angle (degrees)  torsional energy (kcal/mol)
0                             1.2
30                            0.9
60                            0.4
90                            0.2
120                           0.4
150                           0.2
180                           0.0
210                           0.2
240                           0.4
270                           0.2
300                           0.4
330                           0.9

O=c1cc(-c2ccc(F)cc2)oc2ccccc12:

C3-C4-C5-C6 angle (degrees)  torsional energy (kcal/mol)
0                            0.1
30                           0.0
60                           1.8
90                           3.5
120                          1.7
150                          0.0
180                          0.1
210                          0.0
240                          1.7
270                          3.5
300                          1.8
330                          0.0

FCS:

F1-C2-S3-H6 angle (degrees)  torsional energy (kcal/mol)
0                            4.6
30                           2.9
60                           0.5
90                           0.3
120                          2.1
150                          3.6
180                          3.9
210                          3.6
240                          2.1
270                          0.3
300                          0.5
330                          2.9

F[C@@H]1C[C@@H]1/C=C/c1cccs1:

C5-C6-C7-C8 angle (degrees)  torsional energy (kcal/mol)
0                            1.0
30                           1.3
60                           2.7
90                           4.1
120                          2.8
150                          0.8
180                          0.0
210                          0.8
240                          2.8
270                          4.0
300                          2.6
330                          1.2

c1ccc([C@@H]2CO2)cc1:

C3-C4-C5-C6 angle (degrees)  torsional energy (kcal/mol)
0                            1.9
30                           0.4
60                           0.1
90                           1.1
120                          2.2
150                          2.3
180                          1.9
210                          0.4
240                          0.1
270                          1.2
300                          2.2
330                          2.3